Bond lengths and angles (computed, gas phase, atoms numbered as in the SMILES, hydrogens last):

**Cc1ccc([C@H](C=O)/C=C\C(F)(F)F)cc1**

bond	length (Å)
C1-C2	1.502
C2:C3	1.395
C3:C4	1.389
C4:C5	1.393
C5-C6	1.519
C6-C7	1.517
C7=O8	1.205
C6-C9	1.499
C9=C10	1.331
C10-C11	1.496
C11-F12	1.335
C11-F13	1.344
C11-F14	1.343
C5:C15	1.394
C15:C16	1.390
C16:C2	1.393

angle	value (degrees)
C1-C2-C3	120.7
C1-C2-C16	121.1
C3-C2-C16	118.2
C2-C3-C4	121.1
C3-C4-C5	120.4
C4-C5-C6	120.7
C4-C5-C15	118.8
C6-C5-C15	120.5
C5-C6-C7	108.1
C5-C6-C9	111.1
C7-C6-C9	111.2
C6-C7-O8	124.5
C6-C9-C10	126.3
C9-C10-C11	123.8

**O=C(O)[SiH2]CCF**

bond	length (Å)
O1=C2	1.209
C2-O3	1.350
C2-Si4	1.915
Si4-C5	1.868
C5-C6	1.514
C6-F7	1.396

angle	value (degrees)
O1-C2-O3	121.9
O1-C2-Si4	123.7
O3-C2-Si4	114.4
C2-Si4-C5	106.7
Si4-C5-C6	113.8
C5-C6-F7	109.4

**CS(=O)(=O)[C@@H]1CC[C@@H](C(=O)O)CC1**

bond	length (Å)
C1-S2	1.768
S2=O3	1.435
S2=O4	1.436
S2-C5	1.787
C5-C6	1.528
C6-C7	1.524
C7-C8	1.534
C8-C9	1.506
C9=O10	1.203
C9-O11	1.350
C8-C12	1.522
C12-C13	1.526
C13-C5	1.525

angle	value (degrees)
C1-S2-O3	107.4
C1-S2-O4	107.9
C1-S2-C5	104.7
O3-S2-O4	119.8
O3-S2-C5	107.6
O4-S2-C5	108.3
S2-C5-C6	107.6
S2-C5-C13	112.3
C6-C5-C13	111.3
C5-C6-C7	110.5
C6-C7-C8	110.9
C7-C8-C9	109.7
C7-C8-C12	110.8
C9-C8-C12	111.1

**C=Cc1ccc(CCO)c2ccc(OCS)c(C=O)c12**

bond	length (Å)
C1=C2	1.336
C2-C3	1.474
C3:C4	1.380
C4:C5	1.402
C5:C6	1.374
C6-C7	1.504
C7-C8	1.527
C8-O9	1.417
C6:C10	1.426
C10:C11	1.420
C11:C12	1.366
C12:C13	1.408
C13-O14	1.369
O14-C15	1.417
C15-S16	1.810
C13:C17	1.385
C17-C18	1.488
C18=O19	1.211
C17:C20	1.435
C20:C3	1.432
C20:C10	1.425

angle	value (degrees)
C1-C2-C3	124.7
C2-C3-C4	118.4
C2-C3-C20	122.6
C4-C3-C20	118.7
C3-C4-C5	121.9
C4-C5-C6	121.1
C5-C6-C7	119.8
C5-C6-C10	118.7
C7-C6-C10	121.5
C6-C7-C8	111.8
C7-C8-O9	112.3
C6-C10-C11	120.7
C6-C10-C20	120.5
C11-C10-C20	118.8

**N#CC[C@H]1CCN=N1**

bond	length (Å)
N1#C2	1.156
C2-C3	1.462
C3-C4	1.523
C4-C5	1.523
C5-C6	1.524
C6-N7	1.487
N7=N8	1.238
N8-C4	1.492

angle	value (degrees)
N1-C2-C3	178.1
C2-C3-C4	111.1
C3-C4-C5	116.1
C3-C4-N8	108.3
C5-C4-N8	104.7
C4-C5-C6	101.2
C5-C6-N7	104.9
C6-N7-N8	112.0
N7-N8-C4	112.0